**Calculated deprotonation enthalpies of Clc1ccc2nc(Br)[nH]c2c1 (isolated molecules, 298.15 K, ±0.02 eV)**

ion formed,atom,deprotonation enthalpy (eV)
Clc1ccc2nc(Br)[n-]c2c1,N,14.135